Bonds broken and formed, computed (isolated molecules, 298.15 K, bond dissociation enthalpies in kJ/mol, machine-learned potential, ±2 kJ/mol)

BrCCCCC1CC1 + OO -> OC(CBr)CCC1CC1 + O
Broken: C-H in BrCCCCC1CC1 400.7, O-O in OO 209.5
Formed: C-O in OC(CBr)CCC1CC1 391.2, H-O in O 496.4
ΔH = 610.2 - 887.6 = -277.4 kJ/mol